**Skateboard cut from gallium nitride, Ga14N14, heated, 1.5 ps at each temperature, calculated**

temperature (K)  bonds left from before heating  pieces  outcome
300              97%                             1       bends but holds
700              100%                            1       bends but holds
1100             73%                             2       loses a piece
1600             68%                             2       loses its order and sheds a piece
2200             62%                             2       loses its order and sheds a piece

Pieces at the end of 1100 K: Ga14N12 and N2

* * *

**Wagon cut from copper chloride, Cu20Cl20**

Root-mean-square spreads of the atoms along three axes (Å): as cut 4.2 × 3.8 × 1.8, relaxed 3.9 × 2.4 × 1.5

Energy released: 20.8 eV, ±2%